Geometry, computed (isolated molecules, Å, at the energy minimum)

16
C9H5NO
C -0.7728 -0.5473 1.3192
C 2.4905 0.0477 -0.3634
H 0.5636 0.8708 -2.0247
C -2.0966 0.9067 -1.8256
C 1.0815 0.0064 -0.1200
C -1.1727 0.4257 -0.8384
C 0.1932 0.4758 -1.0918
C 0.5972 -0.5032 1.0837
H 1.2759 -0.8680 1.8399
O -1.1763 -1.0584 2.5108
C -1.6672 -0.0842 0.3640
H -2.7340 -0.1148 0.5393
N -2.8480 1.2934 -2.6171
C 3.6778 0.0823 -0.5739
H -2.1348 -1.0482 2.5567
H 4.7226 0.1154 -0.7588

Structure: C#Cc1cc(O)cc(C#N)c1

18
C4H9N3O2
H -1.3524 0.4516 0.4863
H -0.1340 -1.7040 -3.5983
H 1.3340 0.2723 -0.1503
H -0.1161 1.7301 3.8033
N 0.6106 -1.0287 -3.7404
C -0.6153 1.0117 3.1618
O 1.3008 1.2636 1.7636
C -0.0030 -0.5425 -1.4817
H -0.7276 0.0649 3.6906
C -0.4477 -0.0521 0.8390
N 0.9584 -0.5080 -2.4766
N 0.4838 -0.2656 -0.2337
C 0.1935 0.7950 1.9150
H 1.8841 -0.7839 -2.1962
H 0.1968 -0.2726 -4.2696
O -1.1724 -0.7993 -1.7042
H -0.7782 -0.9947 1.2822
H -1.6155 1.3623 2.9094

Structure: CC(=O)CNC(=O)NN